Computed conformers (isolated molecules, atoms numbered as in the SMILES, hydrogens last, machine-learned potential, ±0.4 kJ/mol)

**CC(=O)c1nccn1C#Cc1nccc2nnsc12**

| conformer | shape | energy above the lowest (kJ/mol) |
| --- | --- | --- |
| 1 | C1-C2-C4-N5 0° | 0.0 |
| 2 | C1-C2-C4-N5 -165° | 31.8 |

**CC(=O)c1nccnc1[C@@H](C)/C=N\O**

| conformer | shape | energy above the lowest (kJ/mol) |
| --- | --- | --- |
| 1 | C1-C2-C4-N5 -26°; N8-C9-C10-C11 -76°; C9-C10-C12-N13 72°; C12-N13-O14-H25 179° | 0.0 |
| 2 | C1-C2-C4-N5 -23°; N8-C9-C10-C11 -81°; C9-C10-C12-N13 158°; C12-N13-O14-H25 -178° | 2.4 |
| 3 | C1-C2-C4-N5 27°; N8-C9-C10-C11 91°; C9-C10-C12-N13 61°; C12-N13-O14-H25 178° | 4.4 |
| 4 | C1-C2-C4-N5 -14°; N8-C9-C10-C11 0°; C9-C10-C12-N13 -51°; C12-N13-O14-H25 -180° | 7.1 |

**CC(=O)c1nccnc1[C@@](CO)(CS(N)(=O)=O)/C(C)=N\O**

| conformer | shape | energy above the lowest (kJ/mol) |
| --- | --- | --- |
| 1 | C1-C2-C4-N5 49°; N8-C9-C10-C11 -27°; C9-C10-C11-O12 74°; C10-C11-O12-H29 -65°; C9-C10-C13-S14 -159°; hydrogen bond O12-H···N8 2.04 Å; hydrogen bond N15-H···O12 2.11 Å | 0.0 |
| 2 | C1-C2-C4-N5 47°; N8-C9-C10-C11 -18°; C9-C10-C11-O12 171°; C10-C11-O12-H29 -94°; C9-C10-C13-S14 -65°; hydrogen bond O12-H···O16 2.15 Å | 1.3 |
| 3 | C1-C2-C4-N5 48°; N8-C9-C10-C11 -18°; C9-C10-C11-O12 170°; C10-C11-O12-H29 -94°; C9-C10-C13-S14 -66°; hydrogen bond O12-H···O17 2.12 Å | 4.4 |
| 4 | C1-C2-C4-N5 18°; N8-C9-C10-C11 -13°; C9-C10-C11-O12 -62°; C10-C11-O12-H29 68°; C9-C10-C13-S14 -35°; hydrogen bond O12-H···N8 2.23 Å | 13.3 |
| 5 | C1-C2-C4-N5 60°; N8-C9-C10-C11 -8°; C9-C10-C11-O12 179°; C10-C11-O12-H29 -92°; C9-C10-C13-S14 -70°; hydrogen bond O12-H···O16 2.15 Å | 24.4 |

**CC(=O)c1nccnc1/C=C\c1ccnnc1**

| conformer | shape | energy above the lowest (kJ/mol) |
| --- | --- | --- |
| 1 | C1-C2-C4-N5 -8°; N8-C9-C10-C11 -40°; C10-C11-C12-C13 141° | 0.0 |
| 2 | C1-C2-C4-N5 -12°; N8-C9-C10-C11 -38°; C10-C11-C12-C13 141° | 0.0 |
| 3 | C1-C2-C4-N5 11°; N8-C9-C10-C11 39°; C10-C11-C12-C13 43° | 1.9 |